**Electron affinities of radicals, calculated (isolated molecules, 298.15 K, machine-learned potential, ±0.5 kcal/mol)**

{"radical": "COC(=O)[CH]C#CCC1CC1", "anion": "COC(=O)[CH-]C#CCC1CC1", "electron_affinity_kcal_per_mol": 44.0}
{"radical": "[CH2]C(=O)OCCCCN=[N+]=[N-]", "anion": "[CH2-]C(=O)OCCCCN=[N+]=[N-]", "electron_affinity_kcal_per_mol": 47.8}
{"radical": "[CH2]C(=O)Oc1c[nH]c(F)n1", "anion": "[CH2-]C(=O)Oc1c[nH]c(F)n1", "electron_affinity_kcal_per_mol": 48.8}
{"radical": "O=C[C]1CC(=O)N(C(F)(F)F)C1", "anion": "O=C[C-]1CC(=O)N(C(F)(F)F)C1", "electron_affinity_kcal_per_mol": 56.0}
{"radical": "O=CC1[CH]C(=O)N(C(F)(F)F)C1", "anion": "O=CC1[CH-]C(=O)N(C(F)(F)F)C1", "electron_affinity_kcal_per_mol": 61.0}
{"radical": "CC(=O)OC1=C[N]C(F)=N1", "anion": "CC(=O)Oc1c[n-]c(F)n1", "electron_affinity_kcal_per_mol": 68.3}